Enthalpies of isomers (computed, gas phase, 298.15 K)

C13H12N2O2 (±3 kJ/mol)

isomer	relative enthalpy (kJ/mol)
Nc1ccc(N(C(=O)O)c2ccccc2)cc1	0.0
COC(=O)c1ncncc1Cc1ccccc1	83.9
CC(=O)Cc1ccnc(Oc2ccccc2)n1	91.4
CC(=O)CCC(=O)/N=C/c1ccc(C#N)cc1	105.2
C=C[C@H](N/C=C/c1ccc(C#N)cc1)C(=O)O	156.1
N#CCC1=CCC[C@H]1c1ccc([N+](=O)[O-])cc1	379.9

C6H8O (±0.7 kJ/mol)

isomer	relative enthalpy (kJ/mol)
C#CC/C(C)=C/O	0.0
C#CC/C(C)=C\O	1.5

C14H19N3O4 (±1.3 kJ/mol)

isomer	relative enthalpy (kJ/mol)
CC(=O)N[C@H]1C[C@H]2CCO[C@H]2[C@@H](NC(=O)c2cc[nH]c2)O1	0.0
CC(=O)N[C@H]1C[C@H]2CCO[C@H]2[C@H](NC(=O)c2cc[nH]c2)O1	4.8
CC(=O)N[C@H]1C[C@H]2CCO[C@@H]2[C@@H](NC(=O)c2cc[nH]c2)O1	16.6
CC(=O)N[C@H]1C[C@H]2CCO[C@@H]2[C@H](NC(=O)c2cc[nH]c2)O1	19.6

C20H26O3 (±1.4 kJ/mol)

isomer	relative enthalpy (kJ/mol)
O=C(OCCOC1Cc2ccccc2C1)[C@H]1CC[C@@H]2CCC[C@@H]21	0.0
O=C(OCCOC1Cc2ccccc2C1)[C@H]1CC[C@H]2CCC[C@H]21	9.8
O=C(OCCOC1Cc2ccccc2C1)[C@H]1CC[C@@H]2CCC[C@H]21	40.6
O=C(OCCOC1Cc2ccccc2C1)[C@H]1CC[C@H]2CCC[C@@H]21	41.3

C8H7BrO (±1.9 kJ/mol)

isomer	relative enthalpy (kJ/mol)
O=C(Br)Cc1ccccc1	0.0
O=C(CBr)c1ccccc1	23.8
O=C[C@H](Br)c1ccccc1	47.7
Br/C=C\Oc1ccccc1	120.9
Br[C@H]1O[C@@H]1c1ccccc1	128.5
C=C/C=C(\C#CC)C(=O)Br	244.1
BrC=C=CCc1ccco1	253.6
C#CC/C(=C\C=C)C(=O)Br	272.1

C8H12 (±0.8 kJ/mol)

isomer	relative enthalpy (kJ/mol)
C#C[C@H]1CCC[C@@H]1C	0.0
C#C[C@H]1CCC[C@H]1C	2.8

C8H14O2S (±0.9 kJ/mol)

isomer	relative enthalpy (kJ/mol)
COC(=O)[C@@H]1CC[C@@H](S)CC1	0.0
COC(=O)[C@@H]1CC[C@H](S)CC1	3.1

C2H7BO4 (±1.4 kJ/mol)

isomer	relative enthalpy (kJ/mol)
OCCOB(O)O	0.0
OB(O)CC(O)O	59.9
CC(O)(O)B(O)O	79.9
OC[C@H](O)B(O)O	109.5
C[C@H](OO)B(O)O	356.5